**Bond dissociation enthalpy by substituent (calculated, isolated molecules, 298.15 K, from a machine-learned potential, ±0.02 eV)**

substituent: molecule; product; bond dissociation enthalpy (eV)
allyl: C=CCC(C)N=O; [CH2]C(CC=C)N=O + [H]; 4.338
methylthio: CSC(C)N=O; [CH2]C(N=O)SC + [H]; 4.409
H: CCN=O; [CH2]CN=O + [H]; 4.384
isopropyl: CC(C)C(C)N=O; [CH2]C(N=O)C(C)C + [H]; 4.307
methylsulfonyl: CC(N=O)S(C)(=O)=O; [CH2]C(N=O)S(C)(=O)=O + [H]; 4.413
bromo: CC(Br)N=O; [CH2]C(Br)N=O + [H]; 4.335
2-oxopropyl: CC(=O)CC(C)N=O; [CH2]C(CC(C)=O)N=O + [H]; 4.405
hydroxy: CC(O)N=O; [CH2]C(O)N=O + [H]; 4.437
trimethylsilyl: CC(N=O)[Si](C)(C)C; [CH2]C(N=O)[Si](C)(C)C + [H]; 4.258
mercapto: CC(S)N=O; [CH2]C(S)N=O + [H]; 4.387
4-nitrophenyl: CC(N=O)c1ccc([N+](=O)[O-])cc1; [CH2]C(N=O)c1ccc([N+](=O)[O-])cc1 + [H]; 4.454
4-pyridyl: CC(N=O)c1ccncc1; [CH2]C(N=O)c1ccncc1 + [H]; 4.455

4-aminophenyl: NCc1cccc(-c2ccc(N)cc2)c1; NCc1[c]ccc(-c2ccc(N)cc2)c1 + [H]; 4.888
hydroxy: NCc1cccc(O)c1; NCc1[c]ccc(O)c1 + [H]; 4.925
2-furyl: NCc1cccc(-c2ccco2)c1; NCc1[c]ccc(-c2ccco2)c1 + [H]; 4.896
benzyl: NCc1cccc(Cc2ccccc2)c1; NCc1[c]ccc(Cc2ccccc2)c1 + [H]; 4.887
chloro: NCc1cccc(Cl)c1; NCc1[c]ccc(Cl)c1 + [H]; 4.910
fluoro: NCc1cccc(F)c1; NCc1[c]ccc(F)c1 + [H]; 4.922
dimethylamino: CN(C)c1cccc(CN)c1; CN(C)c1cc[c]c(CN)c1 + [H]; 4.926
formyl: NCc1cccc(C=O)c1; NCc1[c]ccc(C=O)c1 + [H]; 4.885
phenyl: NCc1cccc(-c2ccccc2)c1; NCc1[c]ccc(-c2ccccc2)c1 + [H]; 4.891
mercapto: NCc1cccc(S)c1; NCc1[c]ccc(S)c1 + [H]; 4.907
carboxy: NCc1cccc(C(=O)O)c1; NCc1[c]ccc(C(=O)O)c1 + [H]; 4.898
dihydroxyboryl: NCc1cccc(B(O)O)c1; NCc1[c]ccc(B(O)O)c1 + [H]; 4.873

vinyl: C=CCOC(=O)c1cccc(F)c1; C=C[CH]OC(=O)c1cccc(F)c1 + [H]; 3.613
benzyl: O=C(OCCc1ccccc1)c1cccc(F)c1; O=C(O[CH]Cc1ccccc1)c1cccc(F)c1 + [H]; 4.271
amino: NCOC(=O)c1cccc(F)c1; N[CH]OC(=O)c1cccc(F)c1 + [H]; 4.199
methylthio: CSCOC(=O)c1cccc(F)c1; CS[CH]OC(=O)c1cccc(F)c1 + [H]; 4.097
phenyl: O=C(OCc1ccccc1)c1cccc(F)c1; O=C(O[CH]c1ccccc1)c1cccc(F)c1 + [H]; 3.739
carboxy: O=C(O)COC(=O)c1cccc(F)c1; O=C(O)[CH]OC(=O)c1cccc(F)c1 + [H]; 4.003
cyano: N#CCOC(=O)c1cccc(F)c1; N#C[CH]OC(=O)c1cccc(F)c1 + [H]; 3.920
trifluoromethyl: O=C(OCC(F)(F)F)c1cccc(F)c1; O=C(O[CH]C(F)(F)F)c1cccc(F)c1 + [H]; 4.329
acetyl: CC(=O)COC(=O)c1cccc(F)c1; CC(=O)[CH]OC(=O)c1cccc(F)c1 + [H]; 3.884
acetamido: CC(=O)NCOC(=O)c1cccc(F)c1; CC(=O)N[CH]OC(=O)c1cccc(F)c1 + [H]; 4.313
acetoxy: CC(=O)OCOC(=O)c1cccc(F)c1; CC(=O)O[CH]OC(=O)c1cccc(F)c1 + [H]; 4.371
bromo: O=C(OCBr)c1cccc(F)c1; O=C(O[CH]Br)c1cccc(F)c1 + [H]; 4.303